# Deprotonation enthalpies, calculated (gas phase, 298.15 K, ±1.8 kJ/mol)

## CS(=O)CC(=O)C(=O)O

ion formed: atom; deprotonation enthalpy (kJ/mol)
CS(=O)[CH-]C(=O)C(=O)O: C; 1354
CS(=O)CC(=O)C(=O)[O-]: O; 1363
[CH2-]S(=O)CC(=O)C(=O)O: C; 1451

## OC(O)CC(F)F

[O-]C(O)CC(F)F: O; 1483

## CC(C(=O)O)P(C)C

CC(C(=O)[O-])P(C)C: O; 1426
C[C-](C(=O)O)P(C)C: C; 1500

## C=CC1CC1CCO

C=CC1CC1CC[O-]: O; 1569

## NCCCOC=O

[NH-]CCCOC=O: N; 1613

## CCOC(=O)CCl

CCOC(=O)[CH-]Cl: C; 1513

## CC(CN)CCCl

CC(C[NH-])CCCl: N; 1623

## C#CCC(=N)N

C#CCC(=N)[NH-]: N; 1520
[C-]#CCC(=N)N: C; 1544